Molecules relaxed and distorted, computed positions (Å). Atoms in the order of the SMILES, hydrogens last

CC(=O)[C@@H]1CN1c1ccncc1:

4.830 eV higher:
atom  x (Å)   y (Å)   z (Å)
C1    -2.115  2.439   0.204
C2    -1.269  2.298   -0.837
O3    -0.876  3.247   -1.390
C4    -0.625  0.996   -0.977
C5    -1.270  -0.285  -1.284
N6    -0.491  -0.068  0.062
C7    0.525   -0.714  0.324
C8    1.857   -0.224  0.731
C9    2.752   -0.979  1.059
N10   2.823   -2.274  1.083
C11   1.720   -2.914  0.690
C12   0.507   -2.200  0.248
H13   -2.879  3.223   0.158
H14   -1.729  2.321   1.311
H15   -2.971  1.555   0.291
H16   0.464   1.031   -1.453
H17   -0.748  -1.117  -1.831
H18   -2.355  -0.193  -1.346
H19   1.832   0.954   0.717
H20   3.839   -0.430  1.347
H21   1.686   -3.996  0.672
H22   -0.356  -2.820  0.174

Relaxed:
atom  x (Å)   y (Å)   z (Å)
C1    -2.268  2.327   0.266
C2    -1.198  2.281   -0.789
O3    -0.887  3.246   -1.452
C4    -0.489  0.983   -1.015
C5    -1.252  -0.284  -1.255
N6    -0.600  -0.044  0.014
C7    0.550   -0.783  0.339
C8    1.725   -0.145  0.728
C9    2.810   -0.926  1.100
N10   2.807   -2.262  1.113
C11   1.670   -2.855  0.741
C12   0.526   -2.175  0.348
H13   -2.806  3.266   0.185
H14   -1.801  2.246   1.247
H15   -2.953  1.485   0.177
H16   0.456   1.077   -1.534
H17   -0.792  -0.995  -1.929
H18   -2.333  -0.274  -1.237
H19   1.793   0.933   0.737
H20   3.735   -0.450  1.403
H21   1.674   -3.937  0.751
H22   -0.368  -2.712  0.063

CCCC(=O)SCNC(C)=O:

1.853 eV higher:
atom  x (Å)   y (Å)   z (Å)
C1    -3.284  0.263   -1.790
C2    -3.270  -0.628  -0.614
C3    -2.216  -0.091  0.441
C4    -0.874  0.008   -0.131
O5    -0.291  -0.990  -0.573
S6    -0.039  1.466   0.188
C7    1.560   1.014   -0.596
N8    2.403   -0.021  0.160
C9    3.155   0.424   1.182
C10   3.831   -0.814  1.844
O11   3.496   1.471   1.367
H12   -4.022  -0.163  -2.568
H13   -3.761  1.207   -1.574
H14   -2.315  0.397   -2.326
H15   -2.817  -1.614  -0.825
H16   -4.179  -0.755  -0.115
H17   -2.563  1.012   0.711
H18   -2.266  -0.561  1.305
H19   2.201   1.893   -0.643
H20   1.370   0.638   -1.593
H21   1.942   -0.930  0.082
H22   3.916   -0.462  2.897
H23   3.287   -1.718  1.828
H24   4.786   -0.998  1.392

Relaxed:
atom  x (Å)   y (Å)   z (Å)
C1    -3.351  0.250   -1.826
C2    -3.219  -0.628  -0.590
C3    -2.255  -0.038  0.436
C4    -0.836  -0.027  -0.085
O5    -0.321  -0.987  -0.617
S6    0.021   1.495   0.170
C7    1.603   1.008   -0.593
N8    2.316   0.011   0.137
C9    3.204   0.360   1.115
C10   3.822   -0.792  1.864
O11   3.507   1.519   1.327
H12   -4.033  -0.192  -2.549
H13   -3.731  1.238   -1.564
H14   -2.387  0.383   -2.318
H15   -2.863  -1.619  -0.870
H16   -4.193  -0.755  -0.118
H17   -2.553  0.974   0.718
H18   -2.244  -0.643  1.344
H19   2.201   1.914   -0.632
H20   1.376   0.647   -1.591
H21   1.955   -0.927  0.096
H22   3.964   -0.498  2.899
H23   3.219   -1.697  1.814
H24   4.799   -1.000  1.433